**Computed reaction enthalpies from bond strengths (gas phase, 298.15 K, bond dissociation enthalpies in kcal/mol, ±0.6 kcal/mol)**

O=NOC1CCCC(Cc2ccccc2)C1 + Cl (hydrogen chloride) → ClC1CCCC(Cc2ccccc2)C1 + O=NO: ΔH -0.2 kcal/mol
  broken: C-O in O=NOC1CCCC(Cc2ccccc2)C1 62.0, Cl-H in Cl (hydrogen chloride) 103.0
  formed: C-Cl in ClC1CCCC(Cc2ccccc2)C1 86.3, O-H in O=NO 78.9